Conformers of CN(C)[C@]12C[C@@H](NO)CCC[C@@H]1S2, calculated (isolated molecules, atoms numbered as in the SMILES, hydrogens last, from a machine-learned potential, ±0.004 eV):

conformer	shape	ΔE (eV)
1	C1-N2-C4-C5 -50°; C5-C6-N7-O8 -71°; C6-N7-O8-H24 126°	0.000
2	C1-N2-C4-C5 -73°; C5-C6-N7-O8 57°; C6-N7-O8-H24 125°	0.009
3	C1-N2-C4-C5 -61°; C5-C6-N7-O8 -174°; C6-N7-O8-H24 123°	0.019
4	C1-N2-C4-C5 -170°; C5-C6-N7-O8 -163°; C6-N7-O8-H24 -124°	0.091